Reaction thermochemistry, computed (isolated molecules, 298.15 K, ±0.6 kcal/mol)

reaction: type; heat of reaction (kcal/mol); Gibbs energy of reaction (kcal/mol)
CC=CC1CO1 + CS(C)(=O)=O ⇌ CS(=O)(=O)CC=CC1CO1 + C: reverse of the exchange of groups with methane; -2.8; -1.0
O=C(O)CC1CSCS1=O + O ⇌ O=C(O)CC1CSCS1 + OO: reverse of the oxidation of the sulfur atom with hydrogen peroxide; 51.6; 50.3
COC(CCCCBr)=NC[SiH3] ⇌ C=CCCC(=NC[SiH3])OC + Br: reverse of the addition of hydrogen bromide to the C=C bond; 17.1; 5.7
CCC=Cc1ccc(F)cc1 ⇌ CC=C=Cc1ccc(F)cc1 + [H][H]: reverse of the hydrogenation of the C=C bond; 38.7; 29.9